Conformers (calculated, gas phase, atoms numbered as in the SMILES, hydrogens last, machine-learned potential, ±0.004 eV):

CC(=O)C(=O)CC(=O)C(C)(C)C:

conformer: shape | relative energy (eV)
- 1: C1-C2-C4-O5 21°; C2-C4-C6-C7 60°; C4-C6-C7-O8 20°; C6-C7-C9-C10 72° | 0.000
- 2: C1-C2-C4-O5 -30°; C2-C4-C6-C7 -70°; C4-C6-C7-O8 7°; C6-C7-C9-C10 77° | 0.022
- 3: C1-C2-C4-O5 28°; C2-C4-C6-C7 67°; C4-C6-C7-O8 1°; C6-C7-C9-C10 -67° | 0.024
- 4: C1-C2-C4-O5 1°; C2-C4-C6-C7 174°; C4-C6-C7-O8 -83°; C6-C7-C9-C10 70° | 0.107

CC(=O)C(=O)CC(=O)C(F)F:

- 1: C1-C2-C4-O5 15°; C2-C4-C6-C7 66°; C4-C6-C7-O8 10°; C6-C7-C9-F10 -59° | 0.000
- 2: C1-C2-C4-O5 -5°; C2-C4-C6-C7 -54°; C4-C6-C7-O8 -44°; C6-C7-C9-F10 43° | 0.021
- 3: C1-C2-C4-O5 6°; C2-C4-C6-C7 -28°; C4-C6-C7-O8 128°; C6-C7-C9-F10 16° | 0.029
- 4: C1-C2-C4-O5 1°; C2-C4-C6-C7 178°; C4-C6-C7-O8 117°; C6-C7-C9-F10 -19° | 0.044

CC(=O)C(=O)CC(=O)C1CC1:

- 1: C1-C2-C4-O5 27°; C2-C4-C6-C7 65°; C4-C6-C7-O8 4°; C6-C7-C9-C10 -150° | 0.000
- 2: C1-C2-C4-O5 -7°; C2-C4-C6-C7 -178°; C4-C6-C7-O8 110°; C6-C7-C9-C10 -146° | 0.091
- 3: C1-C2-C4-O5 3°; C2-C4-C6-C7 -66°; C4-C6-C7-O8 142°; C6-C7-C9-C10 -160° | 0.108

CC(=O)C(=O)CC(=O)CCO:

- 1: C1-C2-C4-O5 18°; C2-C4-C6-C7 58°; C4-C6-C7-O8 20°; C6-C7-C9-C10 91°; C7-C9-C10-O11 -64°; hydrogen bond O11-H···O3 1.99 Å | 0.000
- 2: C1-C2-C4-O5 9°; C2-C4-C6-C7 56°; C4-C6-C7-O8 36°; C6-C7-C9-C10 -178°; C7-C9-C10-O11 63°; hydrogen bond O11-H···O8 2.22 Å | 0.032
- 3: C1-C2-C4-O5 13°; C2-C4-C6-C7 60°; C4-C6-C7-O8 24°; C6-C7-C9-C10 -177°; C7-C9-C10-O11 62°; hydrogen bond O11-H···O8 2.21 Å | 0.033
- 4: C1-C2-C4-O5 -4°; C2-C4-C6-C7 -177°; C4-C6-C7-O8 103°; C6-C7-C9-C10 171°; C7-C9-C10-O11 65°; hydrogen bond O11-H···O8 2.17 Å | 0.094
- 5: C1-C2-C4-O5 4°; C2-C4-C6-C7 -179°; C4-C6-C7-O8 -102°; C6-C7-C9-C10 176°; C7-C9-C10-O11 65°; hydrogen bond O11-H···O8 2.19 Å | 0.118

CC(=O)C(=O)CC(=O)CF:

- 1: C1-C2-C4-O5 -12°; C2-C4-C6-C7 -62°; C4-C6-C7-O8 -18°; C6-C7-C9-F10 13° | 0.000
- 2: C1-C2-C4-O5 -16°; C2-C4-C6-C7 -66°; C4-C6-C7-O8 -10°; C6-C7-C9-F10 6° | 0.000
- 3: C1-C2-C4-O5 -20°; C2-C4-C6-C7 -65°; C4-C6-C7-O8 -9°; C6-C7-C9-F10 8° | 0.001
- 4: C1-C2-C4-O5 2°; C2-C4-C6-C7 173°; C4-C6-C7-O8 115°; C6-C7-C9-F10 -11° | 0.017
- 5: C1-C2-C4-O5 3°; C2-C4-C6-C7 37°; C4-C6-C7-O8 -141°; C6-C7-C9-F10 -5° | 0.019

CC(=O)C(=O)CC(=O)N(C)C:

- 1: C1-C2-C4-O5 34°; C2-C4-C6-C7 64°; C4-C6-C7-O8 4°; C6-C7-N9-C10 178° | 0.000
- 2: C1-C2-C4-O5 -33°; C2-C4-C6-C7 -65°; C4-C6-C7-O8 -3°; C6-C7-N9-C10 180° | 0.001